# Conformers (calculated, gas phase, atoms numbered as in the SMILES, hydrogens last, machine-learned potential, ±0.004 eV)

## CSc1cnc([N+](=O)[O-])nc1

conformer	shape	energy above the lowest (eV)
1	C1-S2-C3-C4 180°; N5-C6-N7-O8 -140°	0.000
2	C1-S2-C3-C4 180°; N5-C6-N7-O8 1°	0.016

## CSc1ncc(C2CC2)cn1

conformer	shape	energy above the lowest (eV)
1	C1-S2-C3-N4 0°; C5-C6-C7-C8 145°	0.000
2	C1-S2-C3-N4 180°; C5-C6-C7-C8 144°	0.004
3	C1-S2-C3-N4 -1°; C5-C6-C7-C8 -120°	0.021